Acidities of NCC(=O)Nc1cccc(CO)c1 (calculated, isolated molecules, 298.15 K, from a machine-learned potential, ±2 kJ/mol)

ion formed: atom, deprotonation enthalpy (kJ/mol)
- NCC(=O)[N-]c1cccc(CO)c1: N, 1440
- N[CH-]C(=O)Nc1cccc(CO)c1: C, 1530